Bonds broken and formed, computed (isolated molecules, 298.15 K, bond dissociation enthalpies in kcal/mol, machine-learned potential, ±0.6 kcal/mol)

O=C(CF)CC(O)C1CO1 + hydrogen chloride, Cl -> O=C(CCl)CC(O)C1CO1 + hydrogen fluoride, F
Broken: C-F in O=C(CF)CC(O)C1CO1 104.2, Cl-H in hydrogen chloride, Cl 103.0
Formed: C-Cl in O=C(CCl)CC(O)C1CO1 75.7, F-H in hydrogen fluoride, F 136.3
ΔH = 207.2 - 212.0 = -4.8 kcal/mol

O=C(CS)CC(O)c1ccncc1 + bromine, BrBr -> OC(CBr)c1ccncc1 + O=C(Br)CS
Broken: C-C in O=C(CS)CC(O)c1ccncc1 87.4, Br-Br in bromine, BrBr 46.0
Formed: C-Br in OC(CBr)c1ccncc1 73.0, C-Br in O=C(Br)CS 68.3
ΔH = 133.4 - 141.3 = -7.9 kcal/mol